**Calculated conformers (isolated molecules, atoms numbered as in the SMILES, hydrogens last, ±0.4 kJ/mol)**

**COC(=O)C/C=C/CC1CC1**

conformer: shape, relative energy (kJ/mol)
1: C1-O2-C3-O4 -1°; O2-C3-C5-C6 169°; C3-C5-C6-C7 -124°; C6-C7-C8-C9 -117°; C7-C8-C9-C10 -153°, 0.00
2: C1-O2-C3-O4 0°; O2-C3-C5-C6 170°; C3-C5-C6-C7 -126°; C6-C7-C8-C9 122°; C7-C8-C9-C10 83°, 0.23
3: C1-O2-C3-O4 0°; O2-C3-C5-C6 -168°; C3-C5-C6-C7 124°; C6-C7-C8-C9 3°; C7-C8-C9-C10 -155°, 0.46
4: C1-O2-C3-O4 0°; O2-C3-C5-C6 167°; C3-C5-C6-C7 -125°; C6-C7-C8-C9 5°; C7-C8-C9-C10 -153°, 0.63
5: C1-O2-C3-O4 -1°; O2-C3-C5-C6 168°; C3-C5-C6-C7 -125°; C6-C7-C8-C9 -116°; C7-C8-C9-C10 152°, 0.91

**COC(=O)C/C=C/CC=[N+]=[N-]**

1: C1-O2-C3-O4 0°; O2-C3-C5-C6 170°; C3-C5-C6-C7 -126°; C6-C7-C8-C9 -116°; C7-C8-C9-N10 -118°, 0.00
2: C1-O2-C3-O4 4°; O2-C3-C5-C6 89°; C3-C5-C6-C7 -108°; C6-C7-C8-C9 -108°; C7-C8-C9-N10 41°, 0.17
3: C1-O2-C3-O4 -1°; O2-C3-C5-C6 168°; C3-C5-C6-C7 -130°; C6-C7-C8-C9 117°; C7-C8-C9-N10 111°, 0.55
4: C1-O2-C3-O4 -1°; O2-C3-C5-C6 169°; C3-C5-C6-C7 -126°; C6-C7-C8-C9 -6°; C7-C8-C9-N10 99°, 0.67
5: C1-O2-C3-O4 -2°; O2-C3-C5-C6 -61°; C3-C5-C6-C7 -109°; C6-C7-C8-C9 -107°; C7-C8-C9-N10 56°, 1.08

**COC(=O)C/C=C\CC=[N+]=[N-]**

1: C1-O2-C3-O4 2°; O2-C3-C5-C6 77°; C3-C5-C6-C7 74°; C6-C7-C8-C9 -111°; C7-C8-C9-N10 38°, 0.00
2: C1-O2-C3-O4 -1°; O2-C3-C5-C6 143°; C3-C5-C6-C7 80°; C6-C7-C8-C9 -108°; C7-C8-C9-N10 -114°, 2.17
3: C1-O2-C3-O4 1°; O2-C3-C5-C6 -171°; C3-C5-C6-C7 139°; C6-C7-C8-C9 92°; C7-C8-C9-N10 -41°, 3.60
4: C1-O2-C3-O4 1°; O2-C3-C5-C6 -167°; C3-C5-C6-C7 141°; C6-C7-C8-C9 -120°; C7-C8-C9-N10 -122°, 5.18

**COC(=O)C/C=C\CCN**

1: C1-O2-C3-O4 -1°; O2-C3-C5-C6 166°; C3-C5-C6-C7 110°; C6-C7-C8-C9 -102°; C7-C8-C9-N10 66°, 0.00
2: C1-O2-C3-O4 0°; O2-C3-C5-C6 171°; C3-C5-C6-C7 -128°; C6-C7-C8-C9 -100°; C7-C8-C9-N10 64°, 2.24
3: C1-O2-C3-O4 -1°; O2-C3-C5-C6 -81°; C3-C5-C6-C7 -78°; C6-C7-C8-C9 108°; C7-C8-C9-N10 -177°, 3.38
4: C1-O2-C3-O4 -2°; O2-C3-C5-C6 -75°; C3-C5-C6-C7 -92°; C6-C7-C8-C9 -103°; C7-C8-C9-N10 -177°, 6.64
5: C1-O2-C3-O4 0°; O2-C3-C5-C6 -174°; C3-C5-C6-C7 126°; C6-C7-C8-C9 -108°; C7-C8-C9-N10 -175°, 7.43

**COC(=O)C/C=C/CCc1ccccc1**

1: C1-O2-C3-O4 -2°; O2-C3-C5-C6 -76°; C3-C5-C6-C7 -110°; C6-C7-C8-C9 -105°; C7-C8-C9-C10 65°, 0.00
2: C1-O2-C3-O4 -1°; O2-C3-C5-C6 166°; C3-C5-C6-C7 -126°; C6-C7-C8-C9 115°; C7-C8-C9-C10 -63°, 6.12
3: C1-O2-C3-O4 0°; O2-C3-C5-C6 171°; C3-C5-C6-C7 -124°; C6-C7-C8-C9 -115°; C7-C8-C9-C10 -179°, 6.29
4: C1-O2-C3-O4 0°; O2-C3-C5-C6 167°; C3-C5-C6-C7 -127°; C6-C7-C8-C9 118°; C7-C8-C9-C10 179°, 6.80

**COC(=O)C/C=C\CCc1ccccc1**

1: C1-O2-C3-O4 0°; O2-C3-C5-C6 171°; C3-C5-C6-C7 -148°; C6-C7-C8-C9 -95°; C7-C8-C9-C10 68°, 0.00
2: C1-O2-C3-O4 1°; O2-C3-C5-C6 24°; C3-C5-C6-C7 120°; C6-C7-C8-C9 -105°; C7-C8-C9-C10 65°, 1.06
3: C1-O2-C3-O4 -2°; O2-C3-C5-C6 -84°; C3-C5-C6-C7 -82°; C6-C7-C8-C9 109°; C7-C8-C9-C10 -177°, 1.51
4: C1-O2-C3-O4 0°; O2-C3-C5-C6 -172°; C3-C5-C6-C7 128°; C6-C7-C8-C9 -105°; C7-C8-C9-C10 -178°, 7.32
5: C1-O2-C3-O4 -1°; O2-C3-C5-C6 163°; C3-C5-C6-C7 -129°; C6-C7-C8-C9 -120°; C7-C8-C9-C10 -178°, 7.76